# Reaction energies (computed, isolated molecules, 298.15 K, ±0.03 to 0.06 eV)

reaction	type	ΔH (eV)	ΔG (eV)
COC1SCCC1SC(c1csnn1)N(C)c1nnc(C(C)C)s1 + ClCl = COC1SCCC1SC(c1nnsc1Cl)N(C)c1nnc(C(C)C)s1 + Cl	chlorination of the aromatic ring	-0.875	-0.826
COC1SCCC1SC(c1csnn1)N(C)c1nnc(C(C)C)s1 + ClCl = COC1SCCC1(Cl)SC(c1csnn1)N(C)c1nnc(C(C)C)s1 + Cl	chlorination of a saturated carbon	-1.173	-1.130
COC1SCCC1SC(c1csnn1)N(C)c1nnc(C(C)C)s1 + ClCl = COC1SCCC1SC(c1csnn1)N(CCl)c1nnc(C(C)C)s1 + Cl	chlorination of a saturated carbon	-1.276	-1.234
COC1SCCC1SC(c1csnn1)N(C)c1nnc(C(C)C)s1 + O[N+](=O)[O-] = COC1SCCC1SC(c1nnsc1[N+](=O)[O-])N(C)c1nnc(C(C)C)s1 + O	nitration of the aromatic ring with nitric acid	-0.708	-0.627
COC1SCCCC1(F)Br + OO = COC1S(=O)CCCC1(F)Br + O	oxidation of the sulfur atom with hydrogen peroxide	-2.250	-2.165
COC1SCCCC1(F)Br + N = COC1SCCCC1(N)F + Br	exchange of bromine for amino	-0.271	-0.228
COC1SCCCC1(F)Br + Cl = COC1SCCCC1(F)Cl + Br	exchange of bromine for chlorine	-0.128	-0.107
COC1SCCCC1(F)Br + ClCl = COC1SCCC(Cl)C1(F)Br + Cl	chlorination of a saturated carbon	-1.204	-1.147
COC1SCCCC2(NO)OCCCC12 + ClCl = ONC12CCCSC(OCCl)C1CCCO2 + Cl	chlorination of a saturated carbon	-1.387	-1.330
COC1SCCCC2(NO)OCCCC12 + ClCl = COC1SCCCC2(NO)OCCC(Cl)C12 + Cl	chlorination of a saturated carbon	-1.162	-1.146
COC1SCCCC2(NO)OCCCC12 + OO = COC1C2CCCOC2(NO)CCCS1=O + O	oxidation of the sulfur atom with hydrogen peroxide	-2.022	-1.989
COC1SCCCS1 + ClCl = ClCOC1SCCCS1 + Cl	chlorination of a saturated carbon	-1.380	-1.344
COC1SCCCS1 + OO = COC1SCCCS1=O + O	oxidation of the sulfur atom with hydrogen peroxide	-2.244	-2.183
COC1SCCCS1 + ClCl = COC1(Cl)SCCCS1 + Cl	chlorination of a saturated carbon	-1.231	-1.186
COC1c2ccc(C#N)cc2CC(C(=O)c2nn[nH]n2)C1Br + Cl = COC1c2ccc(C#N)cc2CC(C(=O)c2nn[nH]n2)C1Cl + Br	exchange of bromine for chlorine	0.186	0.176
COC1c2ccc(C#N)cc2CC(C(=O)c2nn[nH]n2)C1Br + N = COC1c2ccc(C#N)cc2CC(C(=O)c2nn[nH]n2)C1N + Br	exchange of bromine for amino	0.137	0.170
COC1c2ccc(C#N)cc2CC(C(=O)c2nn[nH]n2)C1Br = COC1C=C(C(=O)c2nn[nH]n2)Cc2cc(C#N)ccc21 + Br	loss of hydrogen bromide	0.665	0.175
COC1c2ccc(C#N)cc2CC(C(=O)c2nn[nH]n2)C1Br = COC1=CC(C(=O)c2nn[nH]n2)Cc2cc(C#N)ccc21 + Br	loss of hydrogen bromide	0.353	-0.112
COCC(=O)C1CSCCCSC1 + NO = COCC(=NO)C1CSCCCSC1 + O	oxime formation	-0.479	-0.405
COCC(=O)C1CSCCCSC1 + ClCl = COCC(=O)C1CSCCCSC1Cl + Cl	chlorination of a saturated carbon	-1.267	-1.224
COCC(=O)C1CSCCCSC1 + ClCl = COCC(=O)C1CSCCC(Cl)SC1 + Cl	chlorination of a saturated carbon	-1.140	-1.101
COCC(=O)C1CSCCCSC1 + C#N = COCC(O)(C#N)C1CSCCCSC1	addition of hydrogen cyanide to the carbonyl group	-0.528	-0.009